Conformers (calculated, isolated molecules, atoms numbered as in the SMILES, hydrogens last, from a machine-learned potential, ±0.1 kcal/mol)

C#Cc1cccc(CCS(C)(=O)=O)c1:

| conformer | shape | ΔE (kcal/mol) |
| --- | --- | --- |
| 1 | C6-C7-C8-C9 108°; C7-C8-C9-S10 -66°; C8-C9-S10-C11 84° | 0.00 |
| 2 | C6-C7-C8-C9 -90°; C7-C8-C9-S10 180°; C8-C9-S10-C11 179° | 0.86 |
| 3 | C6-C7-C8-C9 -86°; C7-C8-C9-S10 174°; C8-C9-S10-C11 68° | 1.26 |

C=CCCc1cccc(CN)c1:

| conformer | shape | ΔE (kcal/mol) |
| --- | --- | --- |
| 1 | C1-C2-C3-C4 114°; C2-C3-C4-C5 -68°; C3-C4-C5-C6 -86°; C8-C9-C10-N11 89°; C9-C10-N11-H25 56° | 0.00 |
| 2 | C1-C2-C3-C4 -118°; C2-C3-C4-C5 -63°; C3-C4-C5-C6 -76°; C8-C9-C10-N11 -92°; C9-C10-N11-H25 -59° | 0.12 |
| 3 | C1-C2-C3-C4 -118°; C2-C3-C4-C5 -179°; C3-C4-C5-C6 -89°; C8-C9-C10-N11 -89°; C9-C10-N11-H25 58° | 0.12 |
| 4 | C1-C2-C3-C4 118°; C2-C3-C4-C5 179°; C3-C4-C5-C6 -89°; C8-C9-C10-N11 -90°; C9-C10-N11-H25 -57° | 0.12 |
| 5 | C1-C2-C3-C4 -115°; C2-C3-C4-C5 67°; C3-C4-C5-C6 79°; C8-C9-C10-N11 92°; C9-C10-N11-H25 -57° | 0.24 |